Proton affinities (computed, isolated molecules, 298.15 K, from a machine-learned potential, ±3 kJ/mol):

CSC1=CCCC1c1ccc(C(F)(F)F)cc1:

ion formed,atom,proton affinity (kJ/mol)
C[SH+]C1=CCCC1c1ccc(C(F)(F)F)cc1,S,848.9

CSC1CCC=C1Oc1ccccc1:

ion formed,atom,proton affinity (kJ/mol)
C[SH+]C1CCC=C1Oc1ccccc1,S,877.2
CSC1CCC=C1[OH+]c1ccccc1,O,823.1